Calculated electron affinities of radicals (gas phase, 298.15 K, machine-learned potential, ±0.02 eV):

radical: anion, electron affinity (eV)
- Cc1ccncc1[S]: Cc1ccncc1[S-], 2.616